**Enthalpies of homolysis of CC(C)(C)c1ccc(F)cc1C#N, calculated (isolated molecules, 298.15 K, ±0.6 kcal/mol)**

bond,radicals formed,enthalpy of homolysis (kcal/mol)
C-C,CC(C)(C)c1[c]cc(F)cc1 + [C]#N,130.5
C-F,CC(C)(C)c1cc[c]cc1C#N + [F],126.2
C-H,CC(C)(C)c1ccc(F)[c]c1C#N + [H],116.6
C-H,CC(C)(C)c1c[c]c(F)cc1C#N + [H],115.1
C-H,CC(C)(C)c1[c]cc(F)cc1C#N + [H],111.6
C-H,[CH2]C(C)(C)c1ccc(F)cc1C#N + [H],101.5
C-C,C[C](C)C + N#Cc1[c]ccc(F)c1,100.1
C-C,[CH3] + C[C](C)c1ccc(F)cc1C#N,76.4